Computed reaction enthalpies from bond strengths (isolated molecules, 298.15 K, bond dissociation enthalpies in kJ/mol, ±1.8 kJ/mol):

ClCC=CCBr + hydrogen bromide, Br → ClCC=C(Br)CBr + hydrogen, [H][H]; broken C-H in ClCC=CCBr 454.3, Br-H in hydrogen bromide, Br 364.7; formed C-Br in ClCC=C(Br)CBr 324.5, H-H in hydrogen, [H][H] 435.4; ΔH 819.0 - 759.9 = 59.1 kJ/mol

FC(F)C=CCBr + hydrogen peroxide, OO → OCBr + OC=CC(F)F; broken C-C in FC(F)C=CCBr 423.1, O-O in hydrogen peroxide, OO 209.5; formed C-O in OCBr 397.4, C-O in OC=CC(F)F 464.1; ΔH 632.6 - 861.5 = -228.9 kJ/mol

CC(=O)OC=CCCl + ammonia, N → CC(=O)ON + C=CCCl; broken O-C in CC(=O)OC=CCCl 421.0, N-H in ammonia, N 448.6; formed O-N in CC(=O)ON 238.4, C-H in C=CCCl 467.0; ΔH 869.6 - 705.4 = 164.2 kJ/mol

NCC=CCCl + hydrogen, [H][H] → ammonia, N + CC=CCCl; broken N-C in NCC=CCCl 295.8, H-H in hydrogen, [H][H] 435.4; formed N-H in ammonia, N 448.6, C-H in CC=CCCl 364.9; ΔH 731.2 - 813.5 = -82.3 kJ/mol

OCCC=CCCl + hydrogen, [H][H] → methanol, CO + CC=CCCl; broken C-C in OCCC=CCCl 304.7, H-H in hydrogen, [H][H] 435.4; formed C-H in methanol, CO 401.6, C-H in CC=CCCl 364.9; ΔH 740.1 - 766.5 = -26.4 kJ/mol